Reaction thermochemistry, computed (isolated molecules, 298.15 K, machine-learned potential, ±0.6 kcal/mol)

| reaction | type | heat of reaction (kcal/mol) |
| --- | --- | --- |
| FC(F)c1cnccn1 + O[N+](=O)[O-] ⇌ O=[N+]([O-])c1cnc(C(F)F)cn1 + O | nitration of the aromatic ring with nitric acid | -24.9 |
| FC(F)c1cnccn1 + ClCl ⇌ FC(F)c1cncc(Cl)n1 + Cl | chlorination of the aromatic ring | -29.2 |
| FC(F)c1cnccn1 + ClCl ⇌ FC(F)(Cl)c1cnccn1 + Cl | chlorination of a saturated carbon | -27.8 |
| FC(F)c1cncnn1 + ClCl ⇌ FC(F)c1nncnc1Cl + Cl | chlorination of the aromatic ring | -27.8 |
| FC(F)c1cncnn1 + C ⇌ Cc1cncnn1 + FCF | exchange of groups with methane | 2.1 |
| FC(F)c1cncnn1 + O[N+](=O)[O-] ⇌ O=[N+]([O-])c1ncc(C(F)F)nn1 + O | nitration of the aromatic ring with nitric acid | -19.7 |
| FC(F)c1cncnn1 + ClCl ⇌ FC(F)(Cl)c1cncnn1 + Cl | chlorination of a saturated carbon | -26.5 |
| FC(F)c1cnns1 + ClCl ⇌ FC(F)c1snnc1Cl + Cl | chlorination of the aromatic ring | -25.8 |
| FC(F)c1cnns1 + ClCl ⇌ FC(F)(Cl)c1cnns1 + Cl | chlorination of a saturated carbon | -27.9 |
| FC(F)c1cnns1 + O[N+](=O)[O-] ⇌ O=[N+]([O-])c1nnsc1C(F)F + O | nitration of the aromatic ring with nitric acid | -20.8 |
| FC(F)c1cnns1 + C ⇌ Cc1cnns1 + FCF | exchange of groups with methane | 1.4 |
| FC(F)c1cnoc1 + ClCl ⇌ FC(F)c1conc1Cl + Cl | chlorination of the aromatic ring | -25.5 |
| FC(F)c1cnoc1 + O[N+](=O)[O-] ⇌ O=[N+]([O-])c1oncc1C(F)F + O | nitration of the aromatic ring with nitric acid | -19.1 |
| FC(F)c1cnoc1 + C ⇌ Cc1cnoc1 + FCF | exchange of groups with methane | 3.9 |
| FC(F)c1cnoc1 + ClCl ⇌ FC(F)(Cl)c1cnoc1 + Cl | chlorination of a saturated carbon | -28.9 |
| FC(F)c1cocn1 + ClCl ⇌ FC(F)c1ncoc1Cl + Cl | chlorination of the aromatic ring | -24.4 |
| FC(F)c1cocn1 + ClCl ⇌ FC(F)(Cl)c1cocn1 + Cl | chlorination of a saturated carbon | -29.0 |
| FC(F)c1cocn1 + O[N+](=O)[O-] ⇌ O=[N+]([O-])c1nc(C(F)F)co1 + O | nitration of the aromatic ring with nitric acid | -17.5 |
| FC(F)c1cocn1 + ClCl ⇌ FC(F)c1coc(Cl)n1 + Cl | chlorination of the aromatic ring | -25.0 |
| FC(F)c1ncc[nH]1 + ClCl ⇌ FC(F)c1nc(Cl)c[nH]1 + Cl | chlorination of the aromatic ring | -26.9 |
| FC(F)c1ncc[nH]1 + O[N+](=O)[O-] ⇌ O=[N+]([O-])c1c[nH]c(C(F)F)n1 + O | nitration of the aromatic ring with nitric acid | -26.4 |
| FC(F)c1ncc[nH]1 + O[N+](=O)[O-] ⇌ O=[N+]([O-])c1cnc(C(F)F)[nH]1 + O | nitration of the aromatic ring with nitric acid | -25.8 |
| FC(F)c1ncc[nH]1 + ClCl ⇌ FC(F)(Cl)c1ncc[nH]1 + Cl | chlorination of a saturated carbon | -26.6 |
| FC(F)c1ncco1 + C ⇌ Cc1ncco1 + FCF | exchange of groups with methane | -0.6 |
| FC(F)c1ncco1 + O[N+](=O)[O-] ⇌ O=[N+]([O-])c1coc(C(F)F)n1 + O | nitration of the aromatic ring with nitric acid | -22.8 |
| FC(F)c1ncco1 + ClCl ⇌ FC(F)c1ncc(Cl)o1 + Cl | chlorination of the aromatic ring | -24.7 |
| FC(F)c1ncco1 + O[N+](=O)[O-] ⇌ O=[N+]([O-])c1cnc(C(F)F)o1 + O | nitration of the aromatic ring with nitric acid | -20.2 |
| FC(F)c1ncncn1 + ClCl ⇌ FC(F)(Cl)c1ncncn1 + Cl | chlorination of a saturated carbon | -27.8 |
| FC(F)c1ncncn1 + C ⇌ Cc1ncncn1 + FCF | exchange of groups with methane | -0.9 |
| FC(F)c1ncncn1 + O[N+](=O)[O-] ⇌ O=[N+]([O-])c1ncnc(C(F)F)n1 + O | nitration of the aromatic ring with nitric acid | -20.9 |
| FC(F)c1ncncn1 + ClCl ⇌ FC(F)c1ncnc(Cl)n1 + Cl | chlorination of the aromatic ring | -29.3 |
| FC(F)c1ncno1 + O[N+](=O)[O-] ⇌ O=[N+]([O-])c1noc(C(F)F)n1 + O | nitration of the aromatic ring with nitric acid | -15.7 |
| FC(F)c1ncno1 + ClCl ⇌ FC(F)c1nc(Cl)no1 + Cl | chlorination of the aromatic ring | -24.6 |
| FC(F)c1ncno1 + C ⇌ Cc1ncno1 + FCF | exchange of groups with methane | -3.7 |
| FC(F)c1ncno1 + ClCl ⇌ FC(F)(Cl)c1ncno1 + Cl | chlorination of a saturated carbon | -26.1 |
| FC(F)c1ncsn1 + ClCl ⇌ FC(F)c1nsc(Cl)n1 + Cl | chlorination of the aromatic ring | -26.0 |
| FC(F)c1ncsn1 + ClCl ⇌ FC(F)(Cl)c1ncsn1 + Cl | chlorination of a saturated carbon | -27.4 |
| FC(F)c1ncsn1 + O[N+](=O)[O-] ⇌ O=[N+]([O-])c1nc(C(F)F)ns1 + O | nitration of the aromatic ring with nitric acid | -19.2 |
| FC(F)c1nnco1 + C ⇌ Cc1nnco1 + FCF | exchange of groups with methane | -2.4 |
| FC(F)c1nnco1 + O[N+](=O)[O-] ⇌ O=[N+]([O-])c1nnc(C(F)F)o1 + O | nitration of the aromatic ring with nitric acid | -13.6 |
| FC(F)c1nnco1 + ClCl ⇌ FC(F)(Cl)c1nnco1 + Cl | chlorination of a saturated carbon | -25.5 |
| FC(F)c1nnco1 + ClCl ⇌ FC(F)c1nnc(Cl)o1 + Cl | chlorination of the aromatic ring | -23.8 |
| FC(F)c1nnn[nH]1 + C ⇌ Cc1nnn[nH]1 + FCF | exchange of groups with methane | -0.5 |
| FC(F)c1nnn[nH]1 + ClCl ⇌ FC(F)(Cl)c1nnn[nH]1 + Cl | chlorination of a saturated carbon | -25.5 |